Calculated bonds broken and formed (gas phase, 298.15 K, bond dissociation enthalpies in kJ/mol, ±2 kJ/mol)

N#CC1CC(N)C(=O)O1 + Br -> N#CC1CC(Br)C(=O)O1 + N: ΔH 1.0 kJ/mol
  broken: C-N in N#CC1CC(N)C(=O)O1 344.0, Br-H in Br 364.7
  formed: C-Br in N#CC1CC(Br)C(=O)O1 259.1, N-H in N 448.6